# Tautomeric equilibria (computed, gas phase, 298.15 K, ±0.6 kcal/mol)

tautomer A: tautomer B; ΔH (A to B) (kcal/mol); ΔG (A to B) (kcal/mol)
CN(C)c1ccc2c(n1)CC(=O)C=C2: CN(C)c1ccc2ccc(O)cc2n1; -9.0; -8.3
CN(C)c1ccc2ccc(=O)cc-2[nH]1: CN(C)c1ccc2ccc(O)cc2n1; -18.2; -18.1